Calculated bond dissociation enthalpy by substituent (isolated molecules, 298.15 K, from a machine-learned potential, ±0.5 kcal/mol)

substituent	molecule	product	bond dissociation enthalpy (kcal/mol)
methoxy	C=C(C)c1ccc(OC)cc1	C=C(C)c1c[c]c(OC)cc1 + [H]	112.3
mercapto	C=C(C)c1ccc(S)cc1	C=C(C)c1c[c]c(S)cc1 + [H]	112.6
acetamido	C=C(C)c1ccc(NC(C)=O)cc1	C=C(C)c1c[c]c(NC(C)=O)cc1 + [H]	112.7
propargyl	C#CCc1ccc(C(=C)C)cc1	C#CCc1[c]cc(C(=C)C)cc1 + [H]	112.8
methylthio	C=C(C)c1ccc(SC)cc1	C=C(C)c1c[c]c(SC)cc1 + [H]	113.1
amino	C=C(C)c1ccc(N)cc1	C=C(C)c1c[c]c(N)cc1 + [H]	113.1
2-furyl	C=C(C)c1ccc(-c2ccco2)cc1	C=C(C)c1c[c]c(-c2ccco2)cc1 + [H]	113.7
trifluoromethyl	C=C(C)c1ccc(C(F)(F)F)cc1	C=C(C)c1c[c]c(C(F)(F)F)cc1 + [H]	114.0
cyano	C=C(C)c1ccc(C#N)cc1	C=C(C)c1c[c]c(C#N)cc1 + [H]	114.3

substituent	molecule	product	bond dissociation enthalpy (kcal/mol)
methyl	CC(O)C(=O)OCC(C)(C)C	CC(O)[C]=O + CC(C)(C)C[O]	101.0
dimethylamino	CN(C)C(O)C(=O)OCC(C)(C)C	CN(C)C(O)[C]=O + CC(C)(C)C[O]	101.0
methylthio	CSC(O)C(=O)OCC(C)(C)C	CSC(O)[C]=O + CC(C)(C)C[O]	101.1
H	CC(C)(C)COC(=O)CO	CC(C)(C)C[O] + O=[C]CO	101.2
hydroxy	CC(C)(C)COC(=O)C(O)O	CC(C)(C)C[O] + O=[C]C(O)O	101.3
aminomethyl	CC(C)(C)COC(=O)C(O)CN	CC(C)(C)C[O] + NCC(O)[C]=O	101.4
isopropyl	CC(C)C(O)C(=O)OCC(C)(C)C	CC(C)C(O)[C]=O + CC(C)(C)C[O]	101.7
ethynyl	C#CC(O)C(=O)OCC(C)(C)C	C#CC(O)[C]=O + CC(C)(C)C[O]	101.7
methoxy	COC(O)C(=O)OCC(C)(C)C	COC(O)[C]=O + CC(C)(C)C[O]	102.0
fluoro	CC(C)(C)COC(=O)C(O)F	CC(C)(C)C[O] + O=[C]C(O)F	102.0
bromo	CC(C)(C)COC(=O)C(O)Br	CC(C)(C)C[O] + O=[C]C(O)Br	102.7
cyano	CC(C)(C)COC(=O)C(O)C#N	CC(C)(C)C[O] + N#CC(O)[C]=O	103.4

substituent	molecule	product	bond dissociation enthalpy (kcal/mol)
dimethylamino	CN(C)CC(=O)OCC(F)(F)F	CN(C)[CH]C(=O)OCC(F)(F)F + [H]	80.0
4-aminophenyl	Nc1ccc(CC(=O)OCC(F)(F)F)cc1	Nc1ccc([CH]C(=O)OCC(F)(F)F)cc1 + [H]	81.7
nitroamino	O=C(CN[N+](=O)[O-])OCC(F)(F)F	O=C([CH]N[N+](=O)[O-])OCC(F)(F)F + [H]	86.8
cyclopropyl	O=C(CC1CC1)OCC(F)(F)F	O=C([CH]C1CC1)OCC(F)(F)F + [H]	90.2
acetyl	CC(=O)CC(=O)OCC(F)(F)F	CC(=O)[CH]C(=O)OCC(F)(F)F + [H]	92.8
fluoro	O=C(CF)OCC(F)(F)F	O=C([CH]F)OCC(F)(F)F + [H]	93.5
ethyl	CCCC(=O)OCC(F)(F)F	CC[CH]C(=O)OCC(F)(F)F + [H]	94.1
carboxy	O=C(O)CC(=O)OCC(F)(F)F	O=C(O)[CH]C(=O)OCC(F)(F)F + [H]	94.3
isopropyl	CC(C)CC(=O)OCC(F)(F)F	CC(C)[CH]C(=O)OCC(F)(F)F + [H]	94.5
benzyl	O=C(CCc1ccccc1)OCC(F)(F)F	O=C([CH]Cc1ccccc1)OCC(F)(F)F + [H]	94.8
hydroxymethyl	O=C(CCO)OCC(F)(F)F	O=C([CH]CO)OCC(F)(F)F + [H]	96.3
azidocarbonyl	[N-]=[N+]=NC(=O)CC(=O)OCC(F)(F)F	[N-]=[N+]=NC(=O)[CH]C(=O)OCC(F)(F)F + [H]	96.4